## Computed torsional energies (isolated molecules, the rest relaxed at each angle, atoms numbered as in the SMILES, hydrogens last, ±0.4 kJ/mol)

### COc1ccnc(O)c1

| C1-O2-C3-C4 angle (degrees) | torsional energy (kJ/mol) |
| --- | --- |
| 0 | 3 |
| 60 | 17 |
| 120 | 18 |
| 180 | 0 |
| 240 | 18 |
| 300 | 17 |

### O=C1C[C@@H](c2ccccc2)N1

| C3-C4-C5-C6 angle (degrees) | torsional energy (kJ/mol) |
| --- | --- |
| 0 | 11 |
| 60 | 0 |
| 120 | 5 |
| 180 | 11 |
| 240 | 0 |
| 300 | 5 |

### C=Cc1cccc(CF)c1

| C1-C2-C3-C4 angle (degrees) | torsional energy (kJ/mol) |
| --- | --- |
| 0 | 0 |
| 60 | 9 |
| 120 | 8 |
| 180 | 0 |
| 240 | 8 |
| 300 | 9 |

### O=C[C@@H](F)Cl

| O1-C2-C3-F4 angle (degrees) | torsional energy (kJ/mol) |
| --- | --- |
| 0 | 5 |
| 60 | 10 |
| 120 | 1 |
| 180 | 6 |
| 240 | 11 |
| 300 | 18 |

### C=C(C)/C=C/N

| C1-C2-C4-C5 angle (degrees) | torsional energy (kJ/mol) |
| --- | --- |
| 0 | 15 |
| 60 | 16 |
| 120 | 23 |
| 180 | 0 |
| 240 | 23 |
| 300 | 16 |